Binding of pairs of molecules (calculated, isolated molecules, best geometry found, against the relaxed molecules far apart, machine-learned potential, ±0.1 kcal/mol)

pair: binding energy (kcal/mol)
- nitrogen (N#N) with carbon disulfide (S=C=S): 0.9
- C[S@@](=O)/C=C/N with dimethyl ether (COC): 6.6
- ammonium ([NH4+]) with methanol (CO): 23.0